Electron affinities of radicals (computed, isolated molecules, 298.15 K, from a machine-learned potential, ±0.6 kcal/mol):

radical: anion, electron affinity (kcal/mol)
CC(C)(C)C(C[N+](=O)[O-])C(=O)[N]CC=O: CC(C)(C)C(C[N+](=O)[O-])C(=O)[N-]CC=O, 82.0
CC(C)(C)C(C[N+](=O)[O-])C(=O)N[CH]C=O: CC(C)(C)C(C[N+](=O)[O-])C(=O)N[CH-]C=O, 50.2
CC(C)(C)C[C](O)C(=O)NCF: CC(C)(C)C[C-](O)C(=O)NCF, 29.5
CC(C)(C)CC([O])C(=O)NCF: CC(C)(C)CC([O-])C(=O)NCF, 68.3
CC(C)(C)CC(O)C(=O)[N]CF: CC(C)(C)CC(O)C(=O)[N-]CF, 81.8
CC(C)(C)C[C](S)C(=O)NCCc1ccccc1: CC(C)(C)C[C-](S)C(=O)NCCc1ccccc1, 41.5
CC(C)(C)CC([S])C(=O)NCCc1ccccc1: CC(C)(C)CC([S-])C(=O)NCCc1ccccc1, 64.5
CC(C)(C)CC(S)C(=O)[N]CCc1ccccc1: CC(C)(C)CC(S)C(=O)[N-]CCc1ccccc1, 71.7
CC(C)(C)C[N]C(=O)C(C=O)CC=O: CC(C)(C)C[N-]C(=O)C(C=O)CC=O, 78.8
CC(C)(C)CNC(=O)[C](C=O)CC=O: CC(C)(C)CNC(=O)[C-](C=O)CC=O, 71.5
CC(C)(C)CNC(=O)C([CH]C=O)C=O: CC(C)(C)CNC(=O)C(C=O)[CH-]C=O, 65.6
CC(C)(C)C[N]C(=O)C(CC(C)(C)C)C(F)(F)F: CC(C)(C)C[N-]C(=O)C(CC(C)(C)C)C(F)(F)F, 74.3
CC(C)(C)CNC(=O)[C](CC(C)(C)C)C(F)(F)F: CC(C)(C)CNC(=O)[C-](CC(C)(C)C)C(F)(F)F, 55.0
CC(C)(C)C[N]C(=O)C(O)CCO: CC(C)(C)C[N-]C(=O)C(O)CCO, 78.1
CC(C)(C)CNC(=O)[C](O)CCO: CC(C)(C)CNC(=O)[C-](O)CCO, 32.2
CC(C)(C)CNC(=O)C([O])CCO: CC(C)(C)CNC(=O)C([O-])CCO, 68.1